# Bond dissociation enthalpies (computed, isolated molecules, 298.15 K, from a machine-learned potential, ±0.5 kcal/mol)

## C#CN1CCOC(OC)C1

{"bond": "C-N", "radicals_formed": "[C]#C + COC1C[N]CCO1", "bond_dissociation_enthalpy_kcal_per_mol": 113.9}
{"bond": "C-H", "radicals_formed": "[C]#CN1CCOC(OC)C1 + hydrogen atom, [H]", "bond_dissociation_enthalpy_kcal_per_mol": 113.4}
{"bond": "C-H", "radicals_formed": "C#CN1CCOC(O[CH2])C1 + hydrogen atom, [H]", "bond_dissociation_enthalpy_kcal_per_mol": 97.8}
{"bond": "C-H", "radicals_formed": "C#CN1C[CH]OC(OC)C1 + hydrogen atom, [H]", "bond_dissociation_enthalpy_kcal_per_mol": 97.5}
{"bond": "C-H", "radicals_formed": "C#CN1CCO[C](OC)C1 + hydrogen atom, [H]", "bond_dissociation_enthalpy_kcal_per_mol": 95.7}
{"bond": "C-H", "radicals_formed": "C#CN1[CH]C(OC)OCC1 + hydrogen atom, [H]", "bond_dissociation_enthalpy_kcal_per_mol": 95.5}
{"bond": "C-H", "radicals_formed": "C#CN1[CH]COC(OC)C1 + hydrogen atom, [H]", "bond_dissociation_enthalpy_kcal_per_mol": 94.2}
{"bond": "C-O", "radicals_formed": "C#CN1C[CH]OCC1 + methoxy radical, C[O]", "bond_dissociation_enthalpy_kcal_per_mol": 90.4}
{"bond": "C-O", "radicals_formed": "C#CN1CCOC([O])C1 + methyl radical, [CH3]", "bond_dissociation_enthalpy_kcal_per_mol": 81.9}

## C#CN1CCOC(S(C)(=O)=O)C1

{"bond": "C-H", "radicals_formed": "[C]#CN1CCOC(S(C)(=O)=O)C1 + hydrogen atom, [H]", "bond_dissociation_enthalpy_kcal_per_mol": 115.3}
{"bond": "C-N", "radicals_formed": "[C]#C + CS(=O)(=O)C1C[N]CCO1", "bond_dissociation_enthalpy_kcal_per_mol": 113.7}
{"bond": "C-H", "radicals_formed": "C#CN1CCOC(S([CH2])(=O)=O)C1 + hydrogen atom, [H]", "bond_dissociation_enthalpy_kcal_per_mol": 104.9}
{"bond": "C-H", "radicals_formed": "C#CN1C[CH]OC(S(C)(=O)=O)C1 + hydrogen atom, [H]", "bond_dissociation_enthalpy_kcal_per_mol": 99.2}
{"bond": "C-H", "radicals_formed": "C#CN1CCO[C](S(C)(=O)=O)C1 + hydrogen atom, [H]", "bond_dissociation_enthalpy_kcal_per_mol": 95.5}
{"bond": "C-H", "radicals_formed": "C#CN1[CH]COC(S(C)(=O)=O)C1 + hydrogen atom, [H]", "bond_dissociation_enthalpy_kcal_per_mol": 94.5}
{"bond": "C-H", "radicals_formed": "C#CN1[CH]C(S(C)(=O)=O)OCC1 + hydrogen atom, [H]", "bond_dissociation_enthalpy_kcal_per_mol": 93.6}
{"bond": "C-S", "radicals_formed": "C#CN1CCOC([S](=O)=O)C1 + methyl radical, [CH3]", "bond_dissociation_enthalpy_kcal_per_mol": 73.2}
{"bond": "C-S", "radicals_formed": "C#CN1C[CH]OCC1 + C[S](=O)=O", "bond_dissociation_enthalpy_kcal_per_mol": 66.6}

## C#CN1CCOC(SC)C1

{"bond": "C-H", "radicals_formed": "[C]#CN1CCOC(SC)C1 + hydrogen atom, [H]", "bond_dissociation_enthalpy_kcal_per_mol": 113.9}
{"bond": "C-N", "radicals_formed": "[C]#C + CSC1C[N]CCO1", "bond_dissociation_enthalpy_kcal_per_mol": 113.7}
{"bond": "C-H", "radicals_formed": "C#CN1C[CH]OC(SC)C1 + hydrogen atom, [H]", "bond_dissociation_enthalpy_kcal_per_mol": 97.7}
{"bond": "C-H", "radicals_formed": "C#CN1CCOC(S[CH2])C1 + hydrogen atom, [H]", "bond_dissociation_enthalpy_kcal_per_mol": 95.2}
{"bond": "C-H", "radicals_formed": "C#CN1[CH]COC(SC)C1 + hydrogen atom, [H]", "bond_dissociation_enthalpy_kcal_per_mol": 94.6}
{"bond": "C-H", "radicals_formed": "C#CN1[CH]C(SC)OCC1 + hydrogen atom, [H]", "bond_dissociation_enthalpy_kcal_per_mol": 94.1}
{"bond": "C-H", "radicals_formed": "C#CN1CCO[C](SC)C1 + hydrogen atom, [H]", "bond_dissociation_enthalpy_kcal_per_mol": 92.7}
{"bond": "C-S", "radicals_formed": "C#CN1CCOC([S])C1 + methyl radical, [CH3]", "bond_dissociation_enthalpy_kcal_per_mol": 74.8}
{"bond": "C-S", "radicals_formed": "C#CN1C[CH]OCC1 + C[S]", "bond_dissociation_enthalpy_kcal_per_mol": 71.4}

## C#CN1CCOCC1

{"bond": "C-N", "radicals_formed": "[C]#C + C1COCC[N]1", "bond_dissociation_enthalpy_kcal_per_mol": 114.1}
{"bond": "C-H", "radicals_formed": "[C]#CN1CCOCC1 + hydrogen atom, [H]", "bond_dissociation_enthalpy_kcal_per_mol": 113.9}
{"bond": "C-H", "radicals_formed": "C#CN1C[CH]OCC1 + hydrogen atom, [H]", "bond_dissociation_enthalpy_kcal_per_mol": 97.4}
{"bond": "C-H", "radicals_formed": "C#CN1[CH]COCC1 + hydrogen atom, [H]", "bond_dissociation_enthalpy_kcal_per_mol": 94.5}